Computed bond dissociation enthalpy by substituent (isolated molecules, 298.15 K, machine-learned potential, ±0.02 eV)

substituent     molecule                        product                                 bond dissociation enthalpy (eV)
carboxymethyl   C[Si](C)(C)c1cc(CC(=O)O)n[nH]1  C[Si](C)(C)c1[c]c(CC(=O)O)n[nH]1 + [H]  5.226
acetyl          CC(=O)c1cc([Si](C)(C)C)[nH]n1   CC(=O)c1[c]c([Si](C)(C)C)[nH]n1 + [H]   5.258
silyl           C[Si](C)(C)c1cc([SiH3])n[nH]1   C[Si](C)(C)c1[c]c([SiH3])n[nH]1 + [H]   5.179
propargyl       C#CCc1cc([Si](C)(C)C)[nH]n1     C#CCc1[c]c([Si](C)(C)C)[nH]n1 + [H]     5.217
2-oxopropyl     CC(=O)Cc1cc([Si](C)(C)C)[nH]n1  CC(=O)Cc1[c]c([Si](C)(C)C)[nH]n1 + [H]  5.213
difluoromethyl  C[Si](C)(C)c1cc(C(F)F)n[nH]1    C[Si](C)(C)c1[c]c(C(F)F)n[nH]1 + [H]    5.242
H               C[Si](C)(C)c1ccn[nH]1           C[Si](C)(C)c1[c]cn[nH]1 + [H]           5.198
oxiranyl        C[Si](C)(C)c1cc(C2CO2)n[nH]1    C[Si](C)(C)c1[c]c(C2CO2)n[nH]1 + [H]    5.216